## Computed bond lengths and angles (gas phase, atoms numbered as in the SMILES, hydrogens last)

### C[Si](C)(C)C[C@@]1(S)CCC[C@@H](S)C1

{"bond": "C1-Si2", "length_angstrom": 1.866}
{"bond": "Si2-C3", "length_angstrom": 1.871}
{"bond": "Si2-C4", "length_angstrom": 1.873}
{"bond": "Si2-C5", "length_angstrom": 1.892}
{"bond": "C5-C6", "length_angstrom": 1.533}
{"bond": "C6-S7", "length_angstrom": 1.840}
{"bond": "C6-C8", "length_angstrom": 1.532}
{"bond": "C8-C9", "length_angstrom": 1.525}
{"bond": "C9-C10", "length_angstrom": 1.525}
{"bond": "C10-C11", "length_angstrom": 1.523}
{"bond": "C11-S12", "length_angstrom": 1.815}
{"bond": "C11-C13", "length_angstrom": 1.522}
{"bond": "C13-C6", "length_angstrom": 1.537}

{"angle": "C1-Si2-C3", "value_degrees": 109.2}
{"angle": "C1-Si2-C4", "value_degrees": 109.2}
{"angle": "C1-Si2-C5", "value_degrees": 114.8}
{"angle": "C3-Si2-C4", "value_degrees": 107.9}
{"angle": "C3-Si2-C5", "value_degrees": 104.6}
{"angle": "C4-Si2-C5", "value_degrees": 110.9}
{"angle": "Si2-C5-C6", "value_degrees": 123.2}
{"angle": "C5-C6-S7", "value_degrees": 110.2}
{"angle": "C5-C6-C8", "value_degrees": 111.6}
{"angle": "C5-C6-C13", "value_degrees": 109.1}
{"angle": "S7-C6-C8", "value_degrees": 106.4}
{"angle": "S7-C6-C13", "value_degrees": 109.9}
{"angle": "C8-C6-C13", "value_degrees": 109.5}
{"angle": "C6-C8-C9", "value_degrees": 113.6}

### C[Si](C)(C)C[C@@]12C[C@@H](O)[C@@H]3CCC[C@]31CCCN2

{"bond": "C1-Si2", "length_angstrom": 1.873}
{"bond": "Si2-C3", "length_angstrom": 1.868}
{"bond": "Si2-C4", "length_angstrom": 1.874}
{"bond": "Si2-C5", "length_angstrom": 1.892}
{"bond": "C5-C6", "length_angstrom": 1.534}
{"bond": "C6-C7", "length_angstrom": 1.561}
{"bond": "C7-C8", "length_angstrom": 1.546}
{"bond": "C8-O9", "length_angstrom": 1.426}
{"bond": "C8-C10", "length_angstrom": 1.520}
{"bond": "C10-C11", "length_angstrom": 1.520}
{"bond": "C11-C12", "length_angstrom": 1.558}
{"bond": "C12-C13", "length_angstrom": 1.561}
{"bond": "C13-C14", "length_angstrom": 1.529}
{"bond": "C14-C15", "length_angstrom": 1.544}
{"bond": "C15-C16", "length_angstrom": 1.522}
{"bond": "C16-C17", "length_angstrom": 1.520}
{"bond": "C17-N18", "length_angstrom": 1.459}
{"bond": "C14-C6", "length_angstrom": 1.559}
{"bond": "N18-C6", "length_angstrom": 1.470}
{"bond": "C14-C10", "length_angstrom": 1.526}

{"angle": "C1-Si2-C3", "value_degrees": 109.1}
{"angle": "C1-Si2-C4", "value_degrees": 107.5}
{"angle": "C1-Si2-C5", "value_degrees": 111.5}
{"angle": "C3-Si2-C4", "value_degrees": 108.9}
{"angle": "C3-Si2-C5", "value_degrees": 114.4}
{"angle": "C4-Si2-C5", "value_degrees": 105.2}
{"angle": "Si2-C5-C6", "value_degrees": 117.8}
{"angle": "C5-C6-C7", "value_degrees": 110.3}
{"angle": "C5-C6-C14", "value_degrees": 113.3}
{"angle": "C5-C6-N18", "value_degrees": 105.7}
{"angle": "C7-C6-C14", "value_degrees": 100.7}
{"angle": "C7-C6-N18", "value_degrees": 111.1}
{"angle": "C14-C6-N18", "value_degrees": 115.9}
{"angle": "C6-C7-C8", "value_degrees": 108.4}

### C[Si](C)(C)C[C@@]12CNC[C@@H](Oc3conn3)[C@]1(S(N)(=O)=O)OCO2

{"bond": "C1-Si2", "length_angstrom": 1.862}
{"bond": "Si2-C3", "length_angstrom": 1.870}
{"bond": "Si2-C4", "length_angstrom": 1.870}
{"bond": "Si2-C5", "length_angstrom": 1.894}
{"bond": "C5-C6", "length_angstrom": 1.518}
{"bond": "C6-C7", "length_angstrom": 1.548}
{"bond": "C7-N8", "length_angstrom": 1.449}
{"bond": "N8-C9", "length_angstrom": 1.449}
{"bond": "C9-C10", "length_angstrom": 1.520}
{"bond": "C10-O11", "length_angstrom": 1.437}
{"bond": "O11-C12", "length_angstrom": 1.341}
{"bond": "C12:C13", "length_angstrom": 1.355}
{"bond": "C13:O14", "length_angstrom": 1.336}
{"bond": "O14:N15", "length_angstrom": 1.414}
{"bond": "N15:N16", "length_angstrom": 1.262}
{"bond": "C10-C17", "length_angstrom": 1.530}
{"bond": "C17-S18", "length_angstrom": 1.855}
{"bond": "S18-N19", "length_angstrom": 1.631}
{"bond": "S18=O20", "length_angstrom": 1.428}
{"bond": "S18=O21", "length_angstrom": 1.424}
{"bond": "C17-O22", "length_angstrom": 1.407}
{"bond": "O22-C23", "length_angstrom": 1.437}
{"bond": "C23-O24", "length_angstrom": 1.397}
{"bond": "C17-C6", "length_angstrom": 1.546}
{"bond": "O24-C6", "length_angstrom": 1.436}
{"bond": "N16:C12", "length_angstrom": 1.372}

{"angle": "C1-Si2-C3", "value_degrees": 110.5}
{"angle": "C1-Si2-C4", "value_degrees": 109.4}
{"angle": "C1-Si2-C5", "value_degrees": 110.3}
{"angle": "C3-Si2-C4", "value_degrees": 109.2}
{"angle": "C3-Si2-C5", "value_degrees": 112.1}
{"angle": "C4-Si2-C5", "value_degrees": 105.2}
{"angle": "Si2-C5-C6", "value_degrees": 116.9}
{"angle": "C5-C6-C7", "value_degrees": 111.3}
{"angle": "C5-C6-C17", "value_degrees": 117.5}
{"angle": "C5-C6-O24", "value_degrees": 110.0}
{"angle": "C7-C6-C17", "value_degrees": 109.5}
{"angle": "C7-C6-O24", "value_degrees": 107.4}
{"angle": "C17-C6-O24", "value_degrees": 100.3}
{"angle": "C6-C7-N8", "value_degrees": 116.2}

### C[Si](C)(C)C[C@@]12CNC[C@H](Oc3conn3)[C@]1(S(N)(=O)=O)OCO2

{"bond": "C1-Si2", "length_angstrom": 1.864}
{"bond": "Si2-C3", "length_angstrom": 1.866}
{"bond": "Si2-C4", "length_angstrom": 1.874}
{"bond": "Si2-C5", "length_angstrom": 1.896}
{"bond": "C5-C6", "length_angstrom": 1.517}
{"bond": "C6-C7", "length_angstrom": 1.546}
{"bond": "C7-N8", "length_angstrom": 1.449}
{"bond": "N8-C9", "length_angstrom": 1.453}
{"bond": "C9-C10", "length_angstrom": 1.519}
{"bond": "C10-O11", "length_angstrom": 1.442}
{"bond": "O11-C12", "length_angstrom": 1.349}
{"bond": "C12:C13", "length_angstrom": 1.356}
{"bond": "C13:O14", "length_angstrom": 1.331}
{"bond": "O14:N15", "length_angstrom": 1.429}
{"bond": "N15:N16", "length_angstrom": 1.256}
{"bond": "C10-C17", "length_angstrom": 1.522}
{"bond": "C17-S18", "length_angstrom": 1.852}
{"bond": "S18-N19", "length_angstrom": 1.630}
{"bond": "S18=O20", "length_angstrom": 1.431}
{"bond": "S18=O21", "length_angstrom": 1.426}
{"bond": "C17-O22", "length_angstrom": 1.403}
{"bond": "O22-C23", "length_angstrom": 1.435}
{"bond": "C23-O24", "length_angstrom": 1.401}
{"bond": "C17-C6", "length_angstrom": 1.550}
{"bond": "O24-C6", "length_angstrom": 1.427}
{"bond": "N16:C12", "length_angstrom": 1.372}

{"angle": "C1-Si2-C3", "value_degrees": 110.1}
{"angle": "C1-Si2-C4", "value_degrees": 110.3}
{"angle": "C1-Si2-C5", "value_degrees": 112.2}
{"angle": "C3-Si2-C4", "value_degrees": 108.4}
{"angle": "C3-Si2-C5", "value_degrees": 105.6}
{"angle": "C4-Si2-C5", "value_degrees": 110.2}
{"angle": "Si2-C5-C6", "value_degrees": 119.2}
{"angle": "C5-C6-C7", "value_degrees": 113.6}
{"angle": "C5-C6-C17", "value_degrees": 115.9}
{"angle": "C5-C6-O24", "value_degrees": 109.8}
{"angle": "C7-C6-C17", "value_degrees": 108.3}
{"angle": "C7-C6-O24", "value_degrees": 107.6}
{"angle": "C17-C6-O24", "value_degrees": 100.6}
{"angle": "C6-C7-N8", "value_degrees": 116.2}

### C[Si](C)(C)C[C@@]12NCCC[C@@H]1[C@H]2N

{"bond": "C1-Si2", "length_angstrom": 1.872}
{"bond": "Si2-C3", "length_angstrom": 1.873}
{"bond": "Si2-C4", "length_angstrom": 1.868}
{"bond": "Si2-C5", "length_angstrom": 1.879}
{"bond": "C5-C6", "length_angstrom": 1.511}
{"bond": "C6-N7", "length_angstrom": 1.450}
{"bond": "N7-C8", "length_angstrom": 1.457}
{"bond": "C8-C9", "length_angstrom": 1.523}
{"bond": "C9-C10", "length_angstrom": 1.525}
{"bond": "C10-C11", "length_angstrom": 1.511}
{"bond": "C11-C12", "length_angstrom": 1.502}
{"bond": "C12-N13", "length_angstrom": 1.437}
{"bond": "C11-C6", "length_angstrom": 1.513}
{"bond": "C12-C6", "length_angstrom": 1.519}

{"angle": "C1-Si2-C3", "value_degrees": 108.9}
{"angle": "C1-Si2-C4", "value_degrees": 108.5}
{"angle": "C1-Si2-C5", "value_degrees": 107.6}
{"angle": "C3-Si2-C4", "value_degrees": 109.5}
{"angle": "C3-Si2-C5", "value_degrees": 110.1}
{"angle": "C4-Si2-C5", "value_degrees": 112.2}
{"angle": "Si2-C5-C6", "value_degrees": 115.8}
{"angle": "C5-C6-N7", "value_degrees": 114.1}
{"angle": "C5-C6-C11", "value_degrees": 119.1}
{"angle": "C5-C6-C12", "value_degrees": 119.3}
{"angle": "N7-C6-C11", "value_degrees": 117.8}
{"angle": "N7-C6-C12", "value_degrees": 116.7}
{"angle": "C11-C6-C12", "value_degrees": 59.4}
{"angle": "C6-N7-C8", "value_degrees": 115.9}

### C[Si](C)(C)C[C@@]12NCCC[C@H]1[C@@H]2N

{"bond": "C1-Si2", "length_angstrom": 1.870}
{"bond": "Si2-C3", "length_angstrom": 1.867}
{"bond": "Si2-C4", "length_angstrom": 1.873}
{"bond": "Si2-C5", "length_angstrom": 1.885}
{"bond": "C5-C6", "length_angstrom": 1.525}
{"bond": "C6-N7", "length_angstrom": 1.443}
{"bond": "N7-C8", "length_angstrom": 1.494}
{"bond": "C8-C9", "length_angstrom": 1.554}
{"bond": "C9-C10", "length_angstrom": 1.557}
{"bond": "C10-C11", "length_angstrom": 1.506}
{"bond": "C11-C12", "length_angstrom": 1.528}
{"bond": "C12-N13", "length_angstrom": 1.432}
{"bond": "C11-C6", "length_angstrom": 1.510}
{"bond": "C12-C6", "length_angstrom": 1.506}

{"angle": "C1-Si2-C3", "value_degrees": 110.1}
{"angle": "C1-Si2-C4", "value_degrees": 109.0}
{"angle": "C1-Si2-C5", "value_degrees": 108.2}
{"angle": "C3-Si2-C4", "value_degrees": 108.5}
{"angle": "C3-Si2-C5", "value_degrees": 109.8}
{"angle": "C4-Si2-C5", "value_degrees": 111.2}
{"angle": "Si2-C5-C6", "value_degrees": 113.2}
{"angle": "C5-C6-N7", "value_degrees": 116.7}
{"angle": "C5-C6-C11", "value_degrees": 118.7}
{"angle": "C5-C6-C12", "value_degrees": 111.7}
{"angle": "N7-C6-C11", "value_degrees": 105.7}
{"angle": "N7-C6-C12", "value_degrees": 129.1}
{"angle": "C11-C6-C12", "value_degrees": 60.9}
{"angle": "C6-N7-C8", "value_degrees": 104.9}